**Calculated bonds broken and formed (gas phase, 298.15 K, bond dissociation enthalpies in kJ/mol, from a machine-learned potential, ±2 kJ/mol)**

C#CCCCC(Br)C(C)C + O -> C#CO + CCCC(Br)C(C)C; broken C-C in C#CCCCC(Br)C(C)C 525, O-H in O 496; formed C-O in C#CO 512, C-H in CCCC(Br)C(C)C 425; ΔH 1021 - 937 = 84 kJ/mol